Calculated heats of reaction (isolated molecules, 298.15 K, ±0.03 eV)

| reaction | type | ΔH (eV) |
| --- | --- | --- |
| OCc1cnccc1O + ClCl (chlorine) → OCc1c(O)ccnc1Cl + Cl (hydrogen chloride) | chlorination of the aromatic ring | -1.328 |
| OCc1cnccc1O + ClCl (chlorine) → OCc1cncc(Cl)c1O + Cl (hydrogen chloride) | chlorination of the aromatic ring | -1.204 |
| OCc1cnccc1O + O[N+](=O)[O-] (nitric acid) → O=[N+]([O-])c1cc(O)c(CO)cn1 + O (water) | nitration of the aromatic ring with nitric acid | -1.247 |
| OCc1cnccc1O + ClCl (chlorine) → Oc1ccncc1C(O)Cl + Cl (hydrogen chloride) | chlorination of a saturated carbon | -1.399 |
| C#CCCCC#N + ClCl (chlorine) → C#CCCC(Cl)C#N + Cl (hydrogen chloride) | chlorination of a saturated carbon | -1.042 |
| C#CCCCC#N + C (methane) → C#CCC (ethylacetylene) + CCC#N | exchange of groups with methane | 0.141 |
| C#CCCCC#N + [H][H] (hydrogen) → C=CCCCC#N | hydrogenation of the C#C bond to C=C | -1.744 |
| C#CCCCC#N + O (water) → C#CCCCC(N)=O | addition of water to the C≡N bond | -0.758 |